**Computed conformers (isolated molecules, atoms numbered as in the SMILES, hydrogens last, from a machine-learned potential, ±0.004 eV)**

**C[C@@H]1[C@@H](C[C@@H]2CNCSC2)N[C@H]2[C@@H](OC(F)(F)F)N[C@@]12O**

{"conformer": "1", "shape": "C2-C3-C4-C5 176°; C3-C4-C5-C6 175°; C12-C13-O14-C15 -172°; C13-O14-C15-F16 -56°; N19-C20-O21-H41 85°; C4 on C5 axial; hydrogen bond N11-H···O14 2.18 Å", "relative_energy_ev": 0.000}
{"conformer": "2", "shape": "C2-C3-C4-C5 179°; C3-C4-C5-C6 45°; C12-C13-O14-C15 -171°; C13-O14-C15-F16 -176°; N19-C20-O21-H41 -37°; C4 on C5 equatorial", "relative_energy_ev": 0.006}
{"conformer": "3", "shape": "C2-C3-C4-C5 66°; C3-C4-C5-C6 -133°; C12-C13-O14-C15 -106°; C13-O14-C15-F16 56°; N19-C20-O21-H41 -39°; C4 on C5 axial", "relative_energy_ev": 0.015}
{"conformer": "4", "shape": "C2-C3-C4-C5 175°; C3-C4-C5-C6 -175°; C12-C13-O14-C15 -89°; C13-O14-C15-F16 -69°; N19-C20-O21-H41 94°; C4 on C5 equatorial", "relative_energy_ev": 0.037}
{"conformer": "5", "shape": "C2-C3-C4-C5 177°; C3-C4-C5-C6 -95°; C12-C13-O14-C15 -85°; C13-O14-C15-F16 -67°; N19-C20-O21-H41 -56°; C4 on C5 equatorial", "relative_energy_ev": 0.131}

**C[C@@H]1[C@@H](C[C@H]2CNCSC2)N[C@H]2[C@H](OC(F)(F)F)N[C@@]12O**

{"conformer": "1", "shape": "C2-C3-C4-C5 56°; C3-C4-C5-C6 84°; C12-C13-O14-C15 128°; C13-O14-C15-F16 -60°; N19-C20-O21-H41 -37°; C4 on C5 equatorial", "relative_energy_ev": 0.000}
{"conformer": "2", "shape": "C2-C3-C4-C5 178°; C3-C4-C5-C6 52°; C12-C13-O14-C15 99°; C13-O14-C15-F16 -175°; N19-C20-O21-H41 96°; C4 on C5 axial", "relative_energy_ev": 0.209}
{"conformer": "3", "shape": "C2-C3-C4-C5 55°; C3-C4-C5-C6 141°; C12-C13-O14-C15 168°; C13-O14-C15-F16 -68°; N19-C20-O21-H41 -36°", "relative_energy_ev": 0.237}
{"conformer": "4", "shape": "C2-C3-C4-C5 176°; C3-C4-C5-C6 149°; C12-C13-O14-C15 169°; C13-O14-C15-F16 53°; N19-C20-O21-H41 -37°", "relative_energy_ev": 0.240}
{"conformer": "5", "shape": "C2-C3-C4-C5 -170°; C3-C4-C5-C6 -73°; C12-C13-O14-C15 97°; C13-O14-C15-F16 -175°; N19-C20-O21-H41 -53°; C4 on C5 equatorial", "relative_energy_ev": 0.267}